Computed geometry and vibrations (gas phase, Å, at the energy minimum)

NN(c1ccc2nncc(B(O)O)c2c1)C(F)F, C9H9BF2N4O2

27
C9H9BF2N4O2
N 0.4779 3.2282 -1.0770
N -0.4440 -2.2408 -1.3619
N 0.5654 3.8823 0.0461
H 1.1201 -3.3257 -1.9583
H 0.2126 -0.3163 3.9212
O 0.3288 -0.0790 2.9977
F 0.3818 -3.3951 0.4583
H -0.0613 -0.6120 -3.3475
F -1.3438 -4.1538 -0.6042
H 0.5392 3.8441 2.0808
O -0.3376 1.9813 3.8559
C 0.4309 3.2050 1.2125
N 0.2972 -2.8966 -2.3706
H -1.3879 -2.4643 0.4611
C 0.2698 1.8857 -1.0614
B 0.0538 1.2356 2.7837
C -0.1588 -0.8712 -1.2082
H -0.5777 2.8828 3.6421
C 0.2036 1.2393 -2.3232
C 0.1251 1.1286 0.1246
C -0.0725 -0.2729 0.0271
H -0.1077 -0.8457 0.9392
H -0.2848 -3.6278 -2.7544
C -0.0081 -0.1033 -2.3981
H 0.3163 1.8489 -3.2080
C -0.7415 -3.0067 -0.2209
C 0.2030 1.8492 1.3434

Harmonic vibrations (cm^-1): 34, 41, 56, 79, 99, 124, 159, 182, 196, 263, 286, 314, 321, 337, 355, 380, 432, 462, 506, 522, 531, 553, 568, 577, 589, 608, 652, 671, 702, 714, 805, 818, 856, 870, 894, 896, 937, 954, 994, 998, 1029, 1039, 1045, 1066, 1091, 1152, 1157, 1181, 1244, 1260, 1293, 1313, 1334, 1348, 1366, 1386, 1404, 1430, 1436, 1443, 1511, 1529, 1566, 1618, 1667, 1692, 3157, 3163, 3208, 3232, 3239, 3463, 3586, 3844, 3889
Zero-point energy: 122.5 kcal/mol
Entropy at 298.15 K (vibrations below 60 cm^-1 counted as 60): 524.9 J/(mol K)
Rotational constants (GHz): 0.645, 0.283, 0.204

NN(c1ccn[nH]1)C(F)(F)NC(=O)Nc1ccccc1, C11H12F2N6O

32
C11H12F2N6O
H -1.0583 -3.8418 3.7292
N 0.6656 -0.0359 1.8947
C -1.2835 1.9949 -0.4230
C 0.1518 0.3306 -2.5286
C 1.3570 -0.0786 -3.1379
C 0.4474 1.5853 -2.0314
C -0.9181 -3.9141 1.5877
N 2.3121 0.8354 -3.0356
F -1.8096 3.0321 0.2516
F -2.2975 1.4262 -1.1225
H 0.3315 -1.4244 -0.3571
H 1.4506 0.1135 2.5051
H 1.5595 -1.0008 -3.6556
N 1.7308 1.8388 -2.3435
N 0.3809 3.6964 -0.9990
H 0.6767 3.6240 -0.0292
N -0.8455 0.9726 0.4624
C 0.3080 1.0806 1.1956
H -1.3220 -4.9131 1.5136
N -0.3257 2.5246 -1.3439
C -0.7682 -3.3127 2.8328
C -0.5390 -3.2273 0.4395
C 0.1208 -1.3385 1.7781
C -0.2623 -2.0221 2.9299
H 2.2184 2.6911 -2.1378
H -0.2453 4.4788 -1.1156
C -0.0026 -1.9477 0.5295
H -0.7921 -0.1808 -2.4950
H -0.1659 -1.5369 3.8914
H -0.6380 -3.6946 -0.5298
O 0.9617 2.1098 1.2470
H -1.3990 0.1346 0.4972

Harmonic vibrations (cm^-1): 20, 30, 38, 64, 71, 84, 115, 149, 177, 215, 218, 295, 317, 341, 354, 370, 381, 407, 418, 426, 435, 478, 481, 490, 566, 571, 609, 625, 647, 676, 684, 702, 710, 764, 766, 772, 798, 860, 880, 885, 897, 934, 943, 994, 1009, 1011, 1018, 1041, 1051, 1056, 1071, 1102, 1112, 1133, 1175, 1198, 1199, 1218, 1253, 1258, 1285, 1318, 1330, 1348, 1363, 1371, 1381, 1444, 1449, 1498, 1540, 1541, 1560, 1612, 1635, 1652, 1677, 1764, 3180, 3187, 3195, 3203, 3213, 3249, 3280, 3456, 3594, 3635, 3636, 3683
Zero-point energy: 152.7 kcal/mol
Entropy at 298.15 K (vibrations below 60 cm^-1 counted as 60): 560.0 J/(mol K)
Rotational constants (GHz): 0.535, 0.249, 0.213

NN(c1ccsn1)C(F)(F)F, C4H4F3N3S

15
C4H4F3N3S
H 1.5202 1.4806 0.9887
F -0.3327 -2.0847 0.8787
C 0.4608 -1.1620 1.4209
N 0.8702 1.0968 1.6671
N 0.0622 0.1378 1.0095
H -1.5476 -1.2997 -0.9065
F 1.7159 -1.4656 1.0608
F 0.3865 -1.2736 2.7341
C -0.1558 0.3549 -0.3718
N 0.4072 1.4063 -0.9272
S -0.0519 1.5067 -2.5016
C -1.0230 0.1141 -2.4647
H -1.5695 -0.2332 -3.3258
C -1.0001 -0.4275 -1.2127
H 0.2575 1.8489 1.9506

Harmonic vibrations (cm^-1): 35, 55, 154, 207, 248, 289, 298, 348, 399, 476, 505, 514, 616, 630, 658, 709, 727, 772, 838, 861, 893, 904, 957, 1046, 1104, 1162, 1213, 1246, 1307, 1338, 1366, 1404, 1443, 1555, 1703, 3246, 3279, 3478, 3575
Zero-point energy: 59.4 kcal/mol
Entropy at 298.15 K (vibrations below 60 cm^-1 counted as 60): 407.8 J/(mol K)
Rotational constants (GHz): 2.214, 0.628, 0.548

NN(c1nc(C(=O)Nc2nnsn2)c(C(F)(F)F)s1)C(F)F, C7H4F5N7OS2

26
C7H4F5N7OS2
F -3.2715 0.6454 1.9977
F -2.1638 2.4857 2.1707
C -1.3834 1.0260 -0.7356
H 3.6140 -2.6762 2.0651
F -2.0221 0.9934 3.7127
H 2.0770 -2.0822 -0.5976
N -0.7716 0.7888 -1.9476
S -2.3415 2.0472 -5.0410
C 2.6139 -2.2916 2.2244
N 2.3219 -1.3290 1.2240
N -0.4088 0.8495 -4.2508
C -1.2143 1.1866 -3.1855
C 1.1055 -0.6583 1.2313
O -2.4181 1.6244 -0.5817
N 2.8360 -1.7222 -0.0272
C -0.9382 0.5306 1.7142
F 1.7339 -3.3269 2.2066
N -2.3212 1.8477 -3.4341
C -0.6025 0.4478 0.3963
F 2.5009 -1.7246 3.4427
N -0.9192 1.2704 -5.3598
C -2.1183 1.1762 2.3832
N 0.5616 -0.2344 0.1263
H 0.0980 0.2779 -1.9262
S 0.2482 -0.2607 2.6798
H 3.1835 -0.8913 -0.4878

Harmonic vibrations (cm^-1): 22, 28, 38, 48, 51, 61, 80, 95, 107, 140, 158, 161, 176, 239, 250, 271, 287, 305, 312, 357, 386, 400, 424, 481, 516, 534, 546, 555, 570, 610, 635, 638, 642, 656, 675, 716, 751, 759, 790, 802, 815, 852, 898, 966, 984, 1049, 1057, 1076, 1088, 1143, 1171, 1183, 1228, 1229, 1294, 1296, 1323, 1324, 1358, 1365, 1383, 1438, 1530, 1540, 1582, 1612, 1703, 1791, 3182, 3469, 3565, 3590
Zero-point energy: 92.0 kcal/mol
Entropy at 298.15 K (vibrations below 60 cm^-1 counted as 60): 621.8 J/(mol K)
Rotational constants (GHz): 0.340, 0.136, 0.101

NN(c1nnno1)[C@@](N)(S)B(O)O, C2H7BN6O3S

20
C2H7BN6O3S
H 2.3410 -2.0102 0.8623
N 1.5352 1.2681 0.1291
O -1.1508 2.0970 0.6676
O 1.5786 -0.8661 -1.9850
S 0.8390 -0.3863 2.0302
C 0.8195 0.0316 0.2348
H -0.0021 -1.4242 1.9177
N -1.0400 -1.2491 -0.5691
N -3.3078 1.8661 0.6727
B 1.6134 -1.0601 -0.6395
N -2.7925 0.7127 0.1558
H 2.1335 -1.4949 -2.4523
O 2.3720 -2.0365 -0.1000
H -1.8933 -1.4064 -0.0417
H 1.0849 2.0285 0.6183
C -1.4938 0.9229 0.1765
N -0.5643 0.0541 -0.2776
H -1.2873 -1.2710 -1.5509
N -2.4529 2.7031 0.9920
H 1.6678 1.5205 -0.8410

Harmonic vibrations (cm^-1): 45, 62, 69, 120, 163, 175, 216, 241, 252, 280, 299, 325, 348, 378, 386, 431, 450, 516, 534, 571, 619, 654, 662, 680, 729, 769, 830, 864, 916, 983, 994, 1006, 1031, 1051, 1054, 1165, 1197, 1234, 1276, 1354, 1404, 1441, 1460, 1468, 1589, 1667, 1687, 2684, 3468, 3519, 3555, 3613, 3784, 3852
Zero-point energy: 85.9 kcal/mol
Entropy at 298.15 K (vibrations below 60 cm^-1 counted as 60): 476.3 J/(mol K)
Rotational constants (GHz): 1.362, 0.486, 0.447

NN(c1nnno1)[C@@H](O)NC(=O)O, C3H6N6O4

19
C3H6N6O4
H -1.0785 2.1501 0.6685
O 0.9091 0.9766 -1.7958
H -1.6165 0.8946 -1.1199
N 2.7354 -0.1214 -2.2038
O -2.3889 -0.4226 0.1953
H 0.3709 -1.9706 0.5852
N -0.7408 1.2043 0.6842
H -2.0500 -1.3035 0.4335
H 0.6021 1.4855 3.3866
N -0.3063 -0.6811 -0.7559
O 0.0990 1.8361 2.6437
H -0.1147 -2.6343 -0.8614
N 1.9086 -0.9787 -1.5349
O 0.3050 -0.3210 2.0256
N 2.2537 1.0043 -2.3946
N -0.3255 -1.9457 -0.1524
C -0.0903 0.8016 1.8029
C -1.3061 0.2785 -0.2781
C 0.8338 -0.2527 -1.3290

Harmonic vibrations (cm^-1): 34, 60, 80, 104, 152, 193, 220, 288, 339, 360, 379, 407, 448, 465, 526, 542, 586, 596, 615, 663, 729, 770, 796, 834, 918, 976, 1002, 1005, 1048, 1120, 1160, 1186, 1194, 1269, 1330, 1354, 1367, 1427, 1440, 1465, 1471, 1579, 1629, 1660, 1810, 3102, 3477, 3589, 3605, 3652, 3809
Zero-point energy: 84.1 kcal/mol
Entropy at 298.15 K (vibrations below 60 cm^-1 counted as 60): 450.4 J/(mol K)
Rotational constants (GHz): 1.257, 0.626, 0.541